## Calculated tautomers (isolated molecules, 298.15 K, ±0.014 to 0.04 eV)

tautomer A	tautomer B	ΔH (A to B) (eV)	ΔG (A to B) (eV)	B at equilibrium (%)
C=C(O)N=c1cc(N(C)C)cc[nH]1	CC(=O)Nc1cc(N(C)C)ccn1	-1.494	-1.522	>99
CC(O)=Nc1cc(N(C)C)ccn1	CC(=O)Nc1cc(N(C)C)ccn1	-0.263	-0.305	>99
C=C(O)Nc1cc(N(C)C)ccn1	CC(=O)Nc1cc(N(C)C)ccn1	-0.932	-0.967	>99
CC(=O)N=c1cc(N(C)C)cc[nH]1	CC(=O)Nc1cc(N(C)C)ccn1	-0.330	-0.348	>99
COC(O)=C1COO1	COC(=O)C1COO1	-1.222	-1.187	>99
CN(CN)C(O)=Cc1ccccc1	CN(CN)C(=O)Cc1ccccc1	-0.923	-0.929	>99
OCN1CCOC(=C(O)O)C1	O=C(O)C1CN(CO)CCO1	-1.058	-1.015	>99
CC(C)c1ncc(Cc2ccccc2)[nH]1	CC(C)c1nc(Cc2ccccc2)c[nH]1	-0.005	-0.007	57
CC(C)=C1NC=C(Cc2ccccc2)N1	CC(C)c1nc(Cc2ccccc2)c[nH]1	-1.152	-1.094	>99
COc1ccc(CC(=O)C(O)=CSC)cc1	COc1ccc(CC(=O)C(=O)CSC)cc1	-0.114	-0.112	99
COc1ccc(C=C(O)C(O)=CSC)cc1	COc1ccc(CC(=O)C(=O)CSC)cc1	-0.485	-0.489	>99
COc1ccc(C=C(O)C(=O)CSC)cc1	COc1ccc(CC(=O)C(=O)CSC)cc1	-0.014	-0.025	73
CC1NCOCC1=CO	CC1NCOCC1C=O	-0.400	-0.416	>99
C=C(O)NC(C=O)=CC=CC	C=CC=CC(C=O)NC(C)=O	-0.672	-0.696	>99
CCC=CC(C=O)=NC(C)=O	C=CC=CC(C=O)NC(C)=O	-0.165	-0.152	>99
CC=CCC(C=O)=NC(C)=O	C=CC=CC(C=O)NC(C)=O	-0.195	-0.201	>99
C=CC=CC(C=O)N=C(C)O	C=CC=CC(C=O)NC(C)=O	-0.528	-0.521	>99
C=C(O)NC(Cl)OC1=C(SC(O)OC(F)(F)F)OC(=O)C1N(C)C	CC(=O)NC(Cl)Oc1c(SC(O)OC(F)(F)F)oc(O)c1N(C)C	-0.633	-0.591	>99
CC(O)=NC(Cl)OC1=C(SC(O)OC(F)(F)F)OC(=O)C1N(C)C	CC(=O)NC(Cl)Oc1c(SC(O)OC(F)(F)F)oc(O)c1N(C)C	-0.187	-0.182	>99
CC(O)=NC(Cl)Oc1c(SC(O)OC(F)(F)F)oc(O)c1N(C)C	CC(=O)NC(Cl)Oc1c(SC(O)OC(F)(F)F)oc(O)c1N(C)C	-0.521	-0.439	>99
C=C(O)NC(Cl)Oc1c(SC(O)OC(F)(F)F)oc(O)c1N(C)C	CC(=O)NC(Cl)Oc1c(SC(O)OC(F)(F)F)oc(O)c1N(C)C	-1.128	-1.065	>99
COCC(O)=CS	COCC(=O)CS	-0.248	-0.262	>99
COCC(O)C=S	COCC(=O)CS	-0.483	-0.507	>99
COC=C(O)CS	COCC(=O)CS	-0.296	-0.296	>99
NCC1CC(=C(N)O)CO1	NCC1CC(C(N)=O)CO1	-1.156	-1.086	>99
N=C(O)C1COC(CN)C1	NCC1CC(C(N)=O)CO1	-0.641	-0.610	>99
CSC1=CCC(=O)S1	CSc1ccc(O)s1	0.213	0.214	<1